Calculated conformers (isolated molecules, atoms numbered as in the SMILES, hydrogens last, ±0.1 kcal/mol)

**O=C(O)C/C=N\CCC(=O)O**

| conformer | shape | energy above the lowest (kcal/mol) |
| --- | --- | --- |
| 1 | O1-C2-O3-H12 1°; O1-C2-C4-C5 5°; C2-C4-C5-N6 -177°; C5-N6-C7-C8 121°; N6-C7-C8-C9 -72° | 0.00 |
| 2 | O1-C2-O3-H12 2°; O1-C2-C4-C5 -7°; C2-C4-C5-N6 -124°; C5-N6-C7-C8 112°; N6-C7-C8-C9 -72° | 0.53 |
| 3 | O1-C2-O3-H12 1°; O1-C2-C4-C5 -93°; C2-C4-C5-N6 83°; C5-N6-C7-C8 123°; N6-C7-C8-C9 -72° | 0.65 |
| 4 | O1-C2-O3-H12 0°; O1-C2-C4-C5 7°; C2-C4-C5-N6 177°; C5-N6-C7-C8 159°; N6-C7-C8-C9 62°; hydrogen bond O11-H···N6 1.83 Å | 1.73 |

**CC(C)(C)N1C[C@@H](CN)CC1=O**

| conformer | shape | energy above the lowest (kcal/mol) |
| --- | --- | --- |
| 1 | C1-C2-N5-C6 -23°; C6-C7-C8-N9 -65°; C7-C8-N9-H27 171° | 0.00 |
| 2 | C1-C2-N5-C6 142°; C6-C7-C8-N9 -58°; C7-C8-N9-H27 175° | 0.35 |
| 3 | C1-C2-N5-C6 -143°; C6-C7-C8-N9 179°; C7-C8-N9-H27 71° | 0.84 |
| 4 | C1-C2-N5-C6 142°; C6-C7-C8-N9 -178°; C7-C8-N9-H27 59° | 1.08 |
| 5 | C1-C2-N5-C6 96°; C6-C7-C8-N9 -66°; C7-C8-N9-H27 80° | 1.10 |